## Proton affinities of Cc1ccc(CC(=O)OCCC#N)cc1, calculated (gas phase, 298.15 K, ±0.6 kcal/mol)

ion formed: atom; proton affinity (kcal/mol)
Cc1ccc(CC(=[OH+])OCCC#N)cc1: O; 204.1
Cc1ccc(CC(=O)OCCC#[NH+])cc1: N; 200.9
Cc1ccc(CC(=O)[OH+]CCC#N)cc1: O; 184.5